Calculated conformers (gas phase, atoms numbered as in the SMILES, hydrogens last, ±0.4 kJ/mol)

C=C[C@H](S)N/C=C/c1cccs1

| conformer | shape | ΔE (kJ/mol) |
| --- | --- | --- |
| 1 | C1-C2-C3-S4 132°; C2-C3-S4-H17 176°; C2-C3-N5-C6 -165°; C3-N5-C6-C7 -142°; C6-C7-C8-C9 -178° | 0.0 |
| 2 | C1-C2-C3-S4 -107°; C2-C3-S4-H17 -166°; C2-C3-N5-C6 -172°; C3-N5-C6-C7 13°; C6-C7-C8-C9 178° | 0.4 |
| 3 | C1-C2-C3-S4 -3°; C2-C3-S4-H17 -179°; C2-C3-N5-C6 -165°; C3-N5-C6-C7 -143°; C6-C7-C8-C9 -177° | 2.5 |
| 4 | C1-C2-C3-S4 117°; C2-C3-S4-H17 167°; C2-C3-N5-C6 -74°; C3-N5-C6-C7 -2°; C6-C7-C8-C9 -171° | 3.0 |
| 5 | C1-C2-C3-S4 -106°; C2-C3-S4-H17 -52°; C2-C3-N5-C6 -80°; C3-N5-C6-C7 15°; C6-C7-C8-C9 179° | 5.0 |

C=C[C@H](S)N/C=C\c1cccs1

| conformer | shape | ΔE (kJ/mol) |
| --- | --- | --- |
| 1 | C1-C2-C3-S4 132°; C2-C3-S4-H17 -54°; C2-C3-N5-C6 -168°; C3-N5-C6-C7 -163°; C6-C7-C8-C9 168° | 0.0 |
| 2 | C1-C2-C3-S4 132°; C2-C3-S4-H17 178°; C2-C3-N5-C6 -164°; C3-N5-C6-C7 -152°; C6-C7-C8-C9 -29° | 0.9 |
| 3 | C1-C2-C3-S4 -105°; C2-C3-S4-H17 -167°; C2-C3-N5-C6 -168°; C3-N5-C6-C7 -152°; C6-C7-C8-C9 -30° | 4.2 |
| 4 | C1-C2-C3-S4 -115°; C2-C3-S4-H17 -60°; C2-C3-N5-C6 -65°; C3-N5-C6-C7 -155°; C6-C7-C8-C9 -27° | 5.7 |
| 5 | C1-C2-C3-S4 -117°; C2-C3-S4-H17 -175°; C2-C3-N5-C6 -66°; C3-N5-C6-C7 156°; C6-C7-C8-C9 28° | 6.9 |